**Conformers, computed (gas phase, atoms numbered as in the SMILES, hydrogens last, from a machine-learned potential, ±0.1 kcal/mol)**

COC(=O)CS(=O)(=O)[C@@H](Sc1c[nH]c(O)c1S(N)(=O)=O)C(C)=O:

| conformer | shape | energy above the lowest (kcal/mol) |
| --- | --- | --- |
| 1 | C1-O2-C3-O4 3°; O2-C3-C5-S6 74°; C3-C5-S6-O7 45°; C5-S6-C9-S10 -72°; S6-C9-S10-C11 71°; hydrogen bond O15-H···O19 1.82 Å; hydrogen bond N18-H···O7 2.22 Å; hydrogen bond N18-H···O4 2.04 Å | 0.00 |
| 2 | C1-O2-C3-O4 3°; O2-C3-C5-S6 70°; C3-C5-S6-O7 37°; C5-S6-C9-S10 -58°; S6-C9-S10-C11 -85°; hydrogen bond O15-H···O19 1.88 Å | 1.74 |
| 3 | C1-O2-C3-O4 5°; O2-C3-C5-S6 91°; C3-C5-S6-O7 -70°; C5-S6-C9-S10 167°; S6-C9-S10-C11 74°; hydrogen bond O15-H···O19 1.81 Å; hydrogen bond N18-H···O8 2.17 Å | 3.30 |
| 4 | C1-O2-C3-O4 4°; O2-C3-C5-S6 93°; C3-C5-S6-O7 -45°; C5-S6-C9-S10 64°; S6-C9-S10-C11 -101°; hydrogen bond O15-H···O20 1.85 Å; hydrogen bond N18-H···O23 2.04 Å | 3.74 |
| 5 | C1-O2-C3-O4 3°; O2-C3-C5-S6 61°; C3-C5-S6-O7 45°; C5-S6-C9-S10 63°; S6-C9-S10-C11 -172°; hydrogen bond O15-H···O19 1.85 Å; hydrogen bond N18-H···O23 2.22 Å | 8.56 |

COC(=O)CS(=O)(=O)c1ccc(C(C)(F)F)nc1:

| conformer | shape | energy above the lowest (kcal/mol) |
| --- | --- | --- |
| 1 | C1-O2-C3-O4 2°; O2-C3-C5-S6 108°; C3-C5-S6-O7 -171°; C5-S6-C9-C10 -90°; C11-C12-C13-C14 -132° | 0.00 |
| 2 | C1-O2-C3-O4 -2°; O2-C3-C5-S6 -113°; C3-C5-S6-O7 42°; C5-S6-C9-C10 93°; C11-C12-C13-C14 133° | 0.01 |
| 3 | C1-O2-C3-O4 2°; O2-C3-C5-S6 107°; C3-C5-S6-O7 -177°; C5-S6-C9-C10 86°; C11-C12-C13-C14 -138° | 0.19 |
| 4 | C1-O2-C3-O4 2°; O2-C3-C5-S6 109°; C3-C5-S6-O7 -174°; C5-S6-C9-C10 -92°; C11-C12-C13-C14 170° | 0.23 |
| 5 | C1-O2-C3-O4 2°; O2-C3-C5-S6 107°; C3-C5-S6-O7 -174°; C5-S6-C9-C10 89°; C11-C12-C13-C14 173° | 0.37 |

COC(=O)CS(=O)(=O)c1cnccn1:

| conformer | shape | energy above the lowest (kcal/mol) |
| --- | --- | --- |
| 1 | C1-O2-C3-O4 2°; O2-C3-C5-S6 112°; C3-C5-S6-O7 -45°; C5-S6-C9-C10 -126° | 0.00 |
| 2 | C1-O2-C3-O4 3°; O2-C3-C5-S6 60°; C3-C5-S6-O7 170°; C5-S6-C9-C10 129° | 0.62 |
| 3 | C1-O2-C3-O4 6°; O2-C3-C5-S6 76°; C3-C5-S6-O7 -63°; C5-S6-C9-C10 111° | 2.15 |
| 4 | C1-O2-C3-O4 5°; O2-C3-C5-S6 76°; C3-C5-S6-O7 -61°; C5-S6-C9-C10 110° | 2.16 |
| 5 | C1-O2-C3-O4 1°; O2-C3-C5-S6 23°; C3-C5-S6-O7 160°; C5-S6-C9-C10 -139° | 2.42 |

COC(=O)CS[C@@]12C[C@@H]1C[C@@H](NNCCO)C[C@H]2N:

| conformer | shape | energy above the lowest (kcal/mol) |
| --- | --- | --- |
| 1 | C1-O2-C3-O4 -3°; O2-C3-C5-S6 133°; C3-C5-S6-C7 -59°; C5-S6-C7-C8 -120°; C10-C11-N12-N13 -165°; hydrogen bond N19-H···O4 2.13 Å | 0.00 |
| 2 | C1-O2-C3-O4 2°; O2-C3-C5-S6 102°; C3-C5-S6-C7 -55°; C5-S6-C7-C8 81°; C10-C11-N12-N13 -163° | 0.35 |
| 3 | C1-O2-C3-O4 -2°; O2-C3-C5-S6 -75°; C3-C5-S6-C7 -50°; C5-S6-C7-C8 86°; C10-C11-N12-N13 -66° | 0.62 |
| 4 | C1-O2-C3-O4 2°; O2-C3-C5-S6 81°; C3-C5-S6-C7 38°; C5-S6-C7-C8 -152°; C10-C11-N12-N13 -73°; hydrogen bond N12-H···O16 2.12 Å | 2.73 |
| 5 | C1-O2-C3-O4 -1°; O2-C3-C5-S6 -53°; C3-C5-S6-C7 -158°; C5-S6-C7-C8 74°; C10-C11-N12-N13 -165° | 3.48 |

COC(=O)CS[C@@H]1C[C@@H](C)[C@](C(C)C)(S(N)(=O)=O)CN1:

| conformer | shape | energy above the lowest (kcal/mol) |
| --- | --- | --- |
| 1 | C1-O2-C3-O4 2°; O2-C3-C5-S6 91°; C3-C5-S6-C7 53°; C5-S6-C7-C8 175°; C9-C11-C12-C13 -55°; S6 on C7 equatorial; C10 on C9 axial; C12 on C11 equatorial; S15 on C11 axial | 0.00 |
| 2 | C1-O2-C3-O4 -4°; O2-C3-C5-S6 -87°; C3-C5-S6-C7 -87°; C5-S6-C7-C8 -173°; C9-C11-C12-C13 -76°; S6 on C7 axial; C10 on C9 equatorial; C12 on C11 axial; S15 on C11 equatorial; hydrogen bond N20-H···O4 2.16 Å | 0.42 |
| 3 | C1-O2-C3-O4 4°; O2-C3-C5-S6 140°; C3-C5-S6-C7 -73°; C5-S6-C7-C8 -178°; C9-C11-C12-C13 -175°; S6 on C7 axial; C10 on C9 equatorial; C12 on C11 axial; S15 on C11 equatorial | 1.54 |
| 4 | C1-O2-C3-O4 -2°; O2-C3-C5-S6 -92°; C3-C5-S6-C7 -74°; C5-S6-C7-C8 -82°; C9-C11-C12-C13 49°; S6 on C7 axial; C10 on C9 equatorial; C12 on C11 axial; S15 on C11 equatorial | 1.55 |
| 5 | C1-O2-C3-O4 1°; O2-C3-C5-S6 98°; C3-C5-S6-C7 -59°; C5-S6-C7-C8 -65°; C9-C11-C12-C13 179°; S6 on C7 axial; C10 on C9 equatorial; C12 on C11 axial; S15 on C11 equatorial | 2.31 |

COC(=O)CS[C@@H]1C[C@H](C)[C@@](C(C)C)(S(N)(=O)=O)CN1:

| conformer | shape | energy above the lowest (kcal/mol) |
| --- | --- | --- |
| 1 | C1-O2-C3-O4 6°; O2-C3-C5-S6 60°; C3-C5-S6-C7 55°; C5-S6-C7-C8 53°; C9-C11-C12-C13 43°; S6 on C7 equatorial; C10 on C9 equatorial; C12 on C11 axial; S15 on C11 equatorial | 0.00 |
| 2 | C1-O2-C3-O4 2°; O2-C3-C5-S6 95°; C3-C5-S6-C7 77°; C5-S6-C7-C8 -173°; C9-C11-C12-C13 -67°; S6 on C7 equatorial; C10 on C9 equatorial; C12 on C11 axial; S15 on C11 equatorial | 1.15 |
| 3 | C1-O2-C3-O4 -4°; O2-C3-C5-S6 -137°; C3-C5-S6-C7 69°; C5-S6-C7-C8 68°; C9-C11-C12-C13 42°; S6 on C7 equatorial; C10 on C9 equatorial; C12 on C11 axial; S15 on C11 equatorial | 1.67 |
| 4 | C1-O2-C3-O4 2°; O2-C3-C5-S6 90°; C3-C5-S6-C7 53°; C5-S6-C7-C8 173°; C9-C11-C12-C13 -55°; S6 on C7 equatorial; C10 on C9 equatorial; C12 on C11 axial; S15 on C11 equatorial | 1.77 |
| 5 | C1-O2-C3-O4 3°; O2-C3-C5-S6 95°; C3-C5-S6-C7 77°; C5-S6-C7-C8 50°; C9-C11-C12-C13 172°; S6 on C7 equatorial; C10 on C9 equatorial; C12 on C11 axial; S15 on C11 equatorial; hydrogen bond N20-H···O4 2.12 Å | 1.77 |